**Calculated conformers (gas phase, atoms numbered as in the SMILES, hydrogens last, ±0.004 eV)**

CO[P@@](=O)(O)OCN:

conformer	shape	ΔE (eV)
1	C1-O2-P3-O4 -46°; O2-P3-O5-H12 -147°; O2-P3-O6-C7 79°; P3-O6-C7-N8 175°; O6-C7-N8-H15 -62°	0.000
2	C1-O2-P3-O4 49°; O2-P3-O5-H12 -103°; O2-P3-O6-C7 170°; P3-O6-C7-N8 -173°; O6-C7-N8-H15 62°	0.005
3	C1-O2-P3-O4 34°; O2-P3-O5-H12 92°; O2-P3-O6-C7 -54°; P3-O6-C7-N8 -68°; O6-C7-N8-H15 158°; hydrogen bond O5-H···N8 1.83 Å	0.030
4	C1-O2-P3-O4 -51°; O2-P3-O5-H12 -127°; O2-P3-O6-C7 175°; P3-O6-C7-N8 -173°; O6-C7-N8-H15 -60°	0.033
5	C1-O2-P3-O4 43°; O2-P3-O5-H12 -94°; O2-P3-O6-C7 -55°; P3-O6-C7-N8 176°; O6-C7-N8-H15 61°	0.054

CO[P@@](=O)(O)OCOC(F)(F)F:

conformer	shape	ΔE (eV)
1	C1-O2-P3-O4 -57°; O2-P3-O5-H16 -165°; O2-P3-O6-C7 128°; P3-O6-C7-O8 111°; O6-C7-O8-C9 -86°	0.000
2	C1-O2-P3-O4 52°; O2-P3-O5-H16 -99°; O2-P3-O6-C7 125°; P3-O6-C7-O8 -88°; O6-C7-O8-C9 -87°	0.006
3	C1-O2-P3-O4 53°; O2-P3-O5-H16 -102°; O2-P3-O6-C7 155°; P3-O6-C7-O8 -133°; O6-C7-O8-C9 90°	0.015
4	C1-O2-P3-O4 -54°; O2-P3-O5-H16 -152°; O2-P3-O6-C7 -39°; P3-O6-C7-O8 -71°; O6-C7-O8-C9 -75°	0.065
5	C1-O2-P3-O4 -51°; O2-P3-O5-H16 -159°; O2-P3-O6-C7 -56°; P3-O6-C7-O8 -136°; O6-C7-O8-C9 85°	0.069